# Reaction enthalpies from bond strengths, computed (isolated molecules, 298.15 K, bond dissociation enthalpies in kcal/mol, machine-learned potential, ±0.6 kcal/mol)

N#CCNS(=O)(=O)c1cccc(C#N)c1 + hydrogen, [H][H] -> CNS(=O)(=O)c1cccc(C#N)c1 + hydrogen cyanide, C#N; broken C-C in N#CCNS(=O)(=O)c1cccc(C#N)c1 111.5, H-H in hydrogen, [H][H] 104.1; formed C-H in CNS(=O)(=O)c1cccc(C#N)c1 95.3, C-H in hydrogen cyanide, C#N 126.3; ΔH 215.6 - 221.6 = -6.0 kcal/mol